**Enthalpies of isomers of C9H14N2O (calculated, isolated molecules, 298.15 K, from a machine-learned potential, ±0.9 kJ/mol)**

isomer	relative enthalpy (kJ/mol)
CN(/C=C\c1ccco1)CCN	18.4
CN(/C=C/c1ccco1)CCN	0.0